**Isomers (calculated, gas phase, 298.15 K)**

**C14H14N2 (±0.7 kcal/mol)**

isomer	enthalpy above the lowest of these (kcal/mol)
C=C(C)c1cccnc1-c1ccc(N)cc1	6.7
CC(C)c1ccc(-c2ccc(C#N)cc2)[nH]1	0.0

**C8H7N3O (±0.5 kcal/mol)**

isomer	enthalpy above the lowest of these (kcal/mol)
[N-]=[N+]=Nc1cccc(CC=O)c1	35.1
COc1cc2cncnc2cn1	0.0
Cc1ccc(C(=O)N=[N+]=[N-])cc1	17.1
C#Cc1nccc(NC(C)=O)n1	17.9

**C7H12F3NO (±0.2 kcal/mol)**

isomer	enthalpy above the lowest of these (kcal/mol)
N[C@@H]1CC[C@@H](OC(F)(F)F)CC1	0.0
N[C@@H]1CC[C@H](OC(F)(F)F)CC1	0.4

**C6H7F3O3 (±0.2 kcal/mol)**

isomer	enthalpy above the lowest of these (kcal/mol)
O=C(CC(F)(F)F)[C@H](O)[C@H]1CO1	0.0
O=C(CC(F)(F)F)[C@H](O)[C@@H]1CO1	0.5